**Conformers, calculated (gas phase, atoms numbered as in the SMILES, hydrogens last, machine-learned potential, ±0.4 kJ/mol)**

**C=CC[C@H]1C[C@H]1/C=C/CC**

conformer	shape	energy above the lowest (kJ/mol)
1	C1-C2-C3-C4 -119°; C2-C3-C4-C5 -150°; C5-C6-C7-C8 -150°; C7-C8-C9-C10 118°	0.0
2	C1-C2-C3-C4 6°; C2-C3-C4-C5 -154°; C5-C6-C7-C8 -18°; C7-C8-C9-C10 -116°	1.2
3	C1-C2-C3-C4 -119°; C2-C3-C4-C5 -153°; C5-C6-C7-C8 -14°; C7-C8-C9-C10 -116°	1.8
4	C1-C2-C3-C4 5°; C2-C3-C4-C5 -154°; C5-C6-C7-C8 -21°; C7-C8-C9-C10 0°	2.2
5	C1-C2-C3-C4 120°; C2-C3-C4-C5 81°; C5-C6-C7-C8 -22°; C7-C8-C9-C10 -116°	2.9

**C=CC[C@H]1C[C@@H]1/C=C/CC**

conformer	shape	energy above the lowest (kJ/mol)
1	C1-C2-C3-C4 4°; C2-C3-C4-C5 -153°; C5-C6-C7-C8 -38°; C7-C8-C9-C10 0°	0.0
2	C1-C2-C3-C4 -120°; C2-C3-C4-C5 -155°; C5-C6-C7-C8 -37°; C7-C8-C9-C10 -118°	0.7
3	C1-C2-C3-C4 -118°; C2-C3-C4-C5 83°; C5-C6-C7-C8 -93°; C7-C8-C9-C10 0°	1.1
4	C1-C2-C3-C4 -119°; C2-C3-C4-C5 82°; C5-C6-C7-C8 -15°; C7-C8-C9-C10 -121°	1.4
5	C1-C2-C3-C4 -120°; C2-C3-C4-C5 -155°; C5-C6-C7-C8 -36°; C7-C8-C9-C10 0°	1.8

**C=CC[C@H]1C[C@H]1/C=C/CC#N**

conformer	shape	energy above the lowest (kJ/mol)
1	C1-C2-C3-C4 6°; C2-C3-C4-C5 -152°; C5-C6-C7-C8 -147°; C7-C8-C9-C10 -1°	0.0
2	C1-C2-C3-C4 5°; C2-C3-C4-C5 -154°; C5-C6-C7-C8 -19°; C7-C8-C9-C10 2°	3.5
3	C1-C2-C3-C4 5°; C2-C3-C4-C5 -154°; C5-C6-C7-C8 -17°; C7-C8-C9-C10 -119°	3.8
4	C1-C2-C3-C4 121°; C2-C3-C4-C5 83°; C5-C6-C7-C8 -21°; C7-C8-C9-C10 0°	4.9
5	C1-C2-C3-C4 -118°; C2-C3-C4-C5 -152°; C5-C6-C7-C8 -13°; C7-C8-C9-C10 124°	6.9

**C=CC[C@H]1C[C@@H]1/C=C/CC#N**

conformer	shape	energy above the lowest (kJ/mol)
1	C1-C2-C3-C4 5°; C2-C3-C4-C5 -150°; C5-C6-C7-C8 149°; C7-C8-C9-C10 0°	0.0
2	C1-C2-C3-C4 119°; C2-C3-C4-C5 -150°; C5-C6-C7-C8 147°; C7-C8-C9-C10 -121°	5.8
3	C1-C2-C3-C4 -118°; C2-C3-C4-C5 -155°; C5-C6-C7-C8 -93°; C7-C8-C9-C10 0°	7.2
4	C1-C2-C3-C4 4°; C2-C3-C4-C5 -153°; C5-C6-C7-C8 -37°; C7-C8-C9-C10 0°	7.9
5	C1-C2-C3-C4 117°; C2-C3-C4-C5 -154°; C5-C6-C7-C8 -93°; C7-C8-C9-C10 1°	8.8

**C=CC[C@H]1C[C@@H]1/C=C\CC#N**

conformer	shape	energy above the lowest (kJ/mol)
1	C1-C2-C3-C4 2°; C2-C3-C4-C5 -147°; C5-C6-C7-C8 168°; C7-C8-C9-C10 122°	0.0
2	C1-C2-C3-C4 116°; C2-C3-C4-C5 -148°; C5-C6-C7-C8 157°; C7-C8-C9-C10 -109°	3.5
3	C1-C2-C3-C4 -114°; C2-C3-C4-C5 -148°; C5-C6-C7-C8 -127°; C7-C8-C9-C10 -98°	8.0
4	C1-C2-C3-C4 -120°; C2-C3-C4-C5 -151°; C5-C6-C7-C8 53°; C7-C8-C9-C10 -113°	8.8
5	C1-C2-C3-C4 -2°; C2-C3-C4-C5 83°; C5-C6-C7-C8 -122°; C7-C8-C9-C10 110°	9.1

**C=CC[C@H]1C[C@H]1/C=C/CO**

conformer	shape	energy above the lowest (kJ/mol)
1	C1-C2-C3-C4 7°; C2-C3-C4-C5 -152°; C5-C6-C7-C8 -147°; C7-C8-C9-O10 -119°; C8-C9-O10-H24 52°	0.0
2	C1-C2-C3-C4 7°; C2-C3-C4-C5 -154°; C5-C6-C7-C8 -9°; C7-C8-C9-O10 -114°; C8-C9-O10-H24 57°	1.1
3	C1-C2-C3-C4 5°; C2-C3-C4-C5 -154°; C5-C6-C7-C8 -14°; C7-C8-C9-O10 120°; C8-C9-O10-H24 -53°	1.4
4	C1-C2-C3-C4 -118°; C2-C3-C4-C5 -152°; C5-C6-C7-C8 -11°; C7-C8-C9-O10 -117°; C8-C9-O10-H24 57°	2.2
5	C1-C2-C3-C4 -118°; C2-C3-C4-C5 -152°; C5-C6-C7-C8 -10°; C7-C8-C9-O10 120°; C8-C9-O10-H24 -53°	2.3